Conformers, calculated (gas phase, atoms numbered as in the SMILES, hydrogens last, ±0.004 eV):

**CC(C)(C)[C@@H]1N[C@@H]2C[C@@H](C#N)C[C@@H](O)[C@@H]12**

conformer: shape | relative energy (eV)
1: C1-C2-C5-N6 -66°; C12-C13-O14-H34 -53°; N6 on C7 equatorial; C10 on C9 axial; O14 on C13 axial; C5 on C15 equatorial | 0.000
2: C1-C2-C5-N6 -66°; C12-C13-O14-H34 -173° | 0.119
3: C1-C2-C5-N6 -66°; C12-C13-O14-H34 60° | 0.177
4: C1-C2-C5-N6 176°; C12-C13-O14-H34 49°; N6 on C7 equatorial; C10 on C9 axial; O14 on C13 axial; C5 on C15 equatorial | 0.188
5: C1-C2-C5-N6 -64°; C12-C13-O14-H34 178°; N6 on C7 equatorial; C10 on C9 axial; O14 on C13 axial; C5 on C15 equatorial | 0.235

**CC(C)(C)[C@@H]1N[C@@H]2C[C@H](C#N)C[C@@H](O)[C@@H]12**

1: C1-C2-C5-N6 -66°; C12-C13-O14-H34 179°; N6 on C7 equatorial; C10 on C9 equatorial; O14 on C13 axial; C5 on C15 equatorial | 0.000
2: C1-C2-C5-N6 54°; C12-C13-O14-H34 -174° | 0.159
3: C1-C2-C5-N6 57°; C12-C13-O14-H34 -179°; N6 on C7 equatorial; C10 on C9 equatorial; O14 on C13 axial; C5 on C15 equatorial | 0.183
4: C1-C2-C5-N6 174°; C12-C13-O14-H34 -65° | 0.198
5: C1-C2-C5-N6 175°; C12-C13-O14-H34 65° | 0.233

**CC(C)(C)[C@@H]1N[C@H]2C[C@@H](C#N)C[C@@H](O)[C@@H]21**

1: C1-C2-C5-N6 52°; C12-C13-O14-H34 -58°; N6 on C7 equatorial; C10 on C9 equatorial; O14 on C13 equatorial; C5 on C15 equatorial | 0.000
2: C1-C2-C5-N6 -71°; C12-C13-O14-H34 174°; N6 on C7 equatorial; C10 on C9 equatorial; O14 on C13 equatorial; C5 on C15 equatorial | 0.067
3: C1-C2-C5-N6 -68°; C12-C13-O14-H34 66° | 0.123
4: C1-C2-C5-N6 51°; C12-C13-O14-H34 66° | 0.188
5: C1-C2-C5-N6 -69°; C12-C13-O14-H34 -62° | 0.219

**NCC(F)(F)[C@@]1(O)CSC[C@@]2(S)O[C@@H](N)OC[C@@H]21**

1: H19-N1-C2-C3 174°; N1-C2-C3-F4 45°; C2-C3-C6-O7 -65°; C3-C6-O7-H23 160°; C10-C11-S12-H28 64°; C3 on C6 equatorial; O7 on C6 axial; S12 on C11 axial; O13 on C11 equatorial; C17 on C18 equatorial; C10 on C11 equatorial; S12 on C11 axial; N15 on C14 equatorial; C6 on C18 equatorial | 0.000
2: H19-N1-C2-C3 -58°; N1-C2-C3-F4 -63°; C2-C3-C6-O7 32°; C3-C6-O7-H23 -159°; C10-C11-S12-H28 -22°; C3 on C6 equatorial; O7 on C6 axial; S12 on C11 axial; O13 on C11 equatorial; C17 on C18 equatorial; C10 on C11 equatorial; S12 on C11 axial; N15 on C14 equatorial; C6 on C18 equatorial | 0.037
3: H19-N1-C2-C3 168°; N1-C2-C3-F4 163°; C2-C3-C6-O7 28°; C3-C6-O7-H23 22°; C10-C11-S12-H28 -80°; C3 on C6 equatorial; O7 on C6 axial; S12 on C11 axial; O13 on C11 equatorial; C17 on C18 equatorial; C10 on C11 equatorial; S12 on C11 axial; N15 on C14 equatorial; C6 on C18 equatorial; hydrogen bond O7-H···N1 1.87 Å | 0.068
4: H19-N1-C2-C3 59°; N1-C2-C3-F4 -62°; C2-C3-C6-O7 -58°; C3-C6-O7-H23 -167°; C10-C11-S12-H28 166° | 0.118
5: H19-N1-C2-C3 175°; N1-C2-C3-F4 158°; C2-C3-C6-O7 -66°; C3-C6-O7-H23 160°; C10-C11-S12-H28 62°; C3 on C6 equatorial; O7 on C6 axial; S12 on C11 axial; O13 on C11 equatorial; C17 on C18 equatorial; C10 on C11 equatorial; S12 on C11 axial; N15 on C14 equatorial; C6 on C18 equatorial | 0.120

**C[Si](C)(C)C1=C[C@@H]1c1ccc(N)cc1**

1: C1-Si2-C5-C6 114°; C6-C7-C8-C9 -22°; C10-C11-N12-H28 27° | 0.000
2: C1-Si2-C5-C6 -13°; C6-C7-C8-C9 155°; C10-C11-N12-H28 -156° | 0.001
3: C1-Si2-C5-C6 -2°; C6-C7-C8-C9 -22°; C10-C11-N12-H28 -157° | 0.002
4: C1-Si2-C5-C6 166°; C6-C7-C8-C9 155°; C10-C11-N12-H28 -156° | 0.033

**COC(=O)N1C[C@@H]1S**

1: C1-O2-C3-O4 2°; O2-C3-N5-C6 145°; C6-C7-S8-H15 -148° | 0.000
2: C1-O2-C3-O4 1°; O2-C3-N5-C6 -139°; C6-C7-S8-H15 -149° | 0.047
3: C1-O2-C3-O4 3°; O2-C3-N5-C6 142°; C6-C7-S8-H15 65° | 0.085
4: C1-O2-C3-O4 0°; O2-C3-N5-C6 147°; C6-C7-S8-H15 93° | 0.206
5: C1-O2-C3-O4 177°; O2-C3-N5-C6 -155°; C6-C7-S8-H15 -158° | 0.248